# Reaction energies, calculated (isolated molecules, 298.15 K, ±4 kJ/mol)

{"reaction": "CN(C)C1CCCC(Cc2ccccc2)C1 + C ⇌ CC1CCCC(N(C)C)C1 + Cc1ccccc1", "type": "exchange of groups with methane", "delta_h_kj_per_mol": 16, "gibbs_energy_of_reaction_kj_per_mol": 1, "log10_k": -0.2}